Calculated bonds broken and formed (gas phase, 298.15 K, bond dissociation enthalpies in kcal/mol, from a machine-learned potential, ±0.5 kcal/mol):

Cc1cn[nH]c1 + OO (hydrogen peroxide) -> O (water) + OCc1cn[nH]c1; broken H-C in Cc1cn[nH]c1 91.1, O-O in OO (hydrogen peroxide) 50.1; formed H-O in O (water) 118.6, C-O in OCc1cn[nH]c1 83.0; ΔH 141.2 - 201.6 = -60.4 kcal/mol

Oc1cccs1 (2-hydroxythiophene) + [H][H] (hydrogen) -> c1ccsc1 (thiophene) + O (water); broken C-O in Oc1cccs1 (2-hydroxythiophene) 110.6, H-H in [H][H] (hydrogen) 104.1; formed C-H in c1ccsc1 (thiophene) 117.9, O-H in O (water) 118.6; ΔH 214.7 - 236.5 = -21.8 kcal/mol

O=C(O)CNC(F)F + CCl (chloromethane) -> CC(=O)O (acetic acid) + FC(F)NCCl; broken C-C in O=C(O)CNC(F)F 87.1, C-Cl in CCl (chloromethane) 83.6; formed C-C in CC(=O)O (acetic acid) 93.8, C-Cl in FC(F)NCCl 80.0; ΔH 170.7 - 173.8 = -3.1 kcal/mol